Isomers, calculated (isolated molecules, 298.15 K)

C15H27NO2S2 (±1.3 kJ/mol):

isomer	relative enthalpy (kJ/mol)
CS[C@H]1CC[C@H](NS(=O)(=O)[C@H]2CCC[C@@H]3CCC[C@H]32)C1	17
CS[C@H]1CC[C@H](NS(=O)(=O)[C@@H]2CCC[C@H]3CCC[C@H]32)C1	10
CS[C@H]1CC[C@H](NS(=O)(=O)[C@H]2CCC[C@@H]3CCC[C@@H]32)C1	6
CS[C@H]1CC[C@H](NS(=O)(=O)[C@@H]2CCC[C@@H]3CCC[C@H]32)C1	0

C7H5N5OS (±3 kJ/mol):

isomer	relative enthalpy (kJ/mol)
Nc1cnc(C(=O)c2cnnnc2)s1	183
O=C(Nc1csnn1)c1ccnnc1	129
O=C(Nc1cccnc1)c1nnsn1	30
O=C(Nc1nnsn1)c1ccccn1	0

C9H10N2O3Si (±1 kJ/mol):

isomer	relative enthalpy (kJ/mol)
O=C1N[C@H]([SiH3])[C@H]1c1ccc([N+](=O)[O-])cc1	0
O=C1N[C@H]([SiH3])[C@@H]1c1ccc([N+](=O)[O-])cc1	0

C7H14BrN (±0.8 kJ/mol):

isomer	relative enthalpy (kJ/mol)
C/N=C(/Br)CC(C)(C)C	25
C/N=C(\Br)CC(C)(C)C	0

C6H7NOS (±0.8 kJ/mol):

isomer	relative enthalpy (kJ/mol)
SC/N=C\c1ccco1	11
SC/N=C/c1ccco1	0

C5H9N3O4 (±2 kJ/mol):

isomer	relative enthalpy (kJ/mol)
O=C(O)N1CCN([N+](=O)[O-])CC1	406
CC(=O)NN[C@H](C(N)=O)C(=O)O	85
NC(=O)CNC(=O)OCC(N)=O	0

C8H15NO (±0.8 kJ/mol):

isomer	relative enthalpy (kJ/mol)
C1CC[C@H]2CCN[C@@H]2OC1	14
C1CC[C@H]2CCN[C@H]2OC1	0

C16H32N8 (±1.4 kJ/mol):

isomer	relative enthalpy (kJ/mol)
C[C@H](CNN)c1ncc(NN)n1CCC[C@]12CCN[C@@H]1CCNC2	24
C[C@H](CNN)c1ncc(NN)n1CCC[C@@]12CCN[C@H]1CCNC2	17
C[C@H](CNN)c1ncc(NN)n1CCC[C@]12CCN[C@H]1CCNC2	13
C[C@H](CNN)c1ncc(NN)n1CCC[C@@]12CCN[C@@H]1CCNC2	0